Computed positions (Å), a relaxed molecule. Atoms in the order of the SMILES, hydrogens last

COC[C@@H]1C(=O)N[C@H]1C=O

atom,x (Å),y (Å),z (Å)
C1,1.774,-0.025,-2.295
O2,0.999,-0.260,-1.141
C3,0.531,0.940,-0.575
C4,-0.193,0.605,0.703
C5,0.598,-0.261,1.700
O6,1.658,-0.177,2.250
N7,-0.396,-1.212,1.713
C8,-1.194,-0.590,0.655
C9,-2.589,-0.226,1.076
O10,-3.529,-0.197,0.321
H11,1.188,0.487,-3.064
H12,2.093,-0.992,-2.672
H13,2.654,0.578,-2.059
H14,-0.139,1.458,-1.273
H15,1.368,1.607,-0.344
H16,-0.602,1.505,1.163
H17,-0.343,-2.177,1.997
H18,-1.190,-1.114,-0.298
H19,-2.692,0.051,2.142

Angles: C1–O2–C3 112°, O2–C3–C4 108°, C3–C4–C5 115°, C3–C4–C8 117°, C5–C4–C8 85°, C4–C5–O6 135°, C4–C5–N7 91°, O6–C5–N7 133°, C5–N7–C8 95°, C4–C8–N7 87°, C4–C8–C9 114°, N7–C8–C9 114°, C8–C9–O10 124°